Electron affinities of radicals (calculated, isolated molecules, 298.15 K, ±0.02 eV)

radical	anion	electron affinity (eV)
c1ccc(C[N]c2nn[nH]n2)cc1	c1ccc(C[N-]c2nn[nH]n2)cc1	2.243
c1ccc(CNC2=N[N]N=N2)cc1	c1ccc(CNc2nn[n-]n2)cc1	3.211